Acidities, computed (gas phase, 298.15 K, from a machine-learned potential, ±2 kJ/mol):

**CC(=O)CCN=[N+]=[N-]**

ion formed: atom | deprotonation enthalpy (kJ/mol)
CC(=O)[CH-]CN=[N+]=[N-]: C | 1482
[CH2-]C(=O)CCN=[N+]=[N-]: C | 1508

**C#CN(N)c1cc(N(C)c2nnc[nH]2)c(CN)nn1**

C#CN(N)c1cc(N(C)c2nnc[n-]2)c(CN)nn1: N | 1385
C#CN([NH-])c1cc(N(C)c2nnc[nH]2)c(CN)nn1: N | 1503
[C-]#CN(N)c1cc(N(C)c2nnc[nH]2)c(CN)nn1: C | 1510

**CC(C)(C)c1ccc2ccc(CO)cc2n1**

CC(C)(C)c1ccc2ccc(C[O-])cc2n1: O | 1532

**C#CCCC(=O)OCS**

C#CCCC(=O)OC[S-]: S | 1433
C#CC[CH-]C(=O)OCS: C | 1505
[C-]#CCCC(=O)OCS: C | 1574

**allylacetylene (C#CCC=C)**

[C-]#CCC=C: C | 1586